## Reaction enthalpies from bond strengths, calculated (gas phase, 298.15 K, bond dissociation enthalpies in kJ/mol, from a machine-learned potential, ±2 kJ/mol)

CC(=O)CSCC=O + hydrogen chloride (Cl) -> O=CCl + CSCC(C)=O
Broken: C-C in CC(=O)CSCC=O 319.0, Cl-H in hydrogen chloride (Cl) 431.1
Formed: C-Cl in O=CCl 347.1, C-H in CSCC(C)=O 395.6
ΔH = 750.1 - 742.7 = 7.4 kJ/mol